## Calculated torsional energies (isolated molecules, the rest relaxed at each angle, atoms numbered as in the SMILES, hydrogens last, from a machine-learned potential, ±0.1 kcal/mol)

### O=C1C[C@@H](C(F)(F)F)C(=O)O1

C3-C4-C5-F6 angle (degrees): relative energy (kcal/mol)
- 0: 4.6
- 15: 3.7
- 30: 1.9
- 45: 0.5
- 60: 0.0
- 75: 0.5
- 90: 2.0
- 105: 3.7
- 120: 4.6
- 135: 3.7
- 150: 2.0
- 165: 0.5
- 180: 0.0
- 195: 0.4
- 210: 1.8
- 225: 3.6
- 240: 4.6
- 255: 3.7
- 270: 2.0
- 285: 0.5
- 300: 0.0
- 315: 0.4
- 330: 1.9
- 345: 3.7

### C=C(C)O

C1-C2-O4-H10 angle (degrees): relative energy (kcal/mol)
- 0: 0.0
- 15: 0.3
- 30: 1.3
- 45: 2.6
- 60: 4.0
- 75: 4.9
- 90: 5.2
- 105: 4.8
- 120: 4.0
- 135: 3.1
- 150: 2.3
- 165: 1.8
- 180: 1.7
- 195: 1.8
- 210: 2.3
- 225: 3.1
- 240: 4.0
- 255: 4.8
- 270: 5.2
- 285: 4.9
- 300: 4.0
- 315: 2.6
- 330: 1.3
- 345: 0.3

### [C-]#[N+]Cc1ccc(F)cc1

N2-C3-C4-C5 angle (degrees): relative energy (kcal/mol)
- 0: 0.0
- 15: 0.0
- 30: 0.1
- 45: 0.3
- 60: 0.5
- 75: 0.5
- 90: 0.6
- 105: 0.5
- 120: 0.5
- 135: 0.3
- 150: 0.1
- 165: 0.0
- 180: 0.0
- 195: 0.0
- 210: 0.1
- 225: 0.3
- 240: 0.5
- 255: 0.5
- 270: 0.6
- 285: 0.5
- 300: 0.5
- 315: 0.3
- 330: 0.1
- 345: 0.0

### CS[C@@H]1C(=O)N[C@@H]1c1ccccc1

N6-C7-C8-C9 angle (degrees): relative energy (kcal/mol)
- 0: 0.4
- 15: 1.0
- 30: 2.1
- 45: 3.7
- 60: 5.6
- 75: 6.3
- 90: 4.7
- 105: 3.0
- 120: 1.5
- 135: 0.5
- 150: 0.0
- 165: 0.0
- 180: 0.4
- 195: 1.1
- 210: 2.4
- 225: 4.3
- 240: 5.9
- 255: 6.3
- 270: 5.2
- 285: 3.4
- 300: 1.7
- 315: 0.5
- 330: 0.0
- 345: 0.1

### O=C1C=CC=C[C@@H]1c1ccncc1

C6-C7-C8-C9 angle (degrees): relative energy (kcal/mol)
- 0: 0.7
- 15: 1.4
- 30: 2.2
- 45: 2.3
- 60: 1.9
- 75: 1.5
- 90: 1.3
- 105: 1.0
- 120: 0.5
- 135: 0.2
- 150: 0.0
- 165: 0.2
- 180: 0.7
- 195: 1.5
- 210: 2.2
- 225: 2.3
- 240: 1.9
- 255: 1.5
- 270: 1.3
- 285: 1.0
- 300: 0.5
- 315: 0.1
- 330: 0.0
- 345: 0.2